# Conformers of CO[C@@]1(N)NC[C@]1(C#Cn1cncn1)CC(=O)c1cnccn1, computed (isolated molecules, atoms numbered as in the SMILES, hydrogens last, from a machine-learned potential, ±0.1 kcal/mol)

conformer  shape                                                                                                                              energy above the lowest (kcal/mol)
1          C1-O2-C3-N4 50°; O2-C3-N4-H27 -49°; C6-C7-C15-C16 -168°; C7-C15-C16-O17 -3°; C15-C16-C18-C19 -178°                                 0.00
2          C1-O2-C3-N4 -58°; O2-C3-N4-H27 170°; C6-C7-C15-C16 -171°; C7-C15-C16-O17 14°; C15-C16-C18-C19 178°                                 0.17
3          C1-O2-C3-N4 -60°; O2-C3-N4-H27 177°; C6-C7-C15-C16 73°; C7-C15-C16-O17 -10°; C15-C16-C18-C19 -177°                                 0.72
4          C1-O2-C3-N4 -63°; O2-C3-N4-H27 178°; C6-C7-C15-C16 72°; C7-C15-C16-O17 -9°; C15-C16-C18-C19 -179°                                  1.53
5          C1-O2-C3-N4 43°; O2-C3-N4-H27 54°; C6-C7-C15-C16 -20°; C7-C15-C16-O17 76°; C15-C16-C18-C19 -176°; hydrogen bond N4-H···N23 2.06 Å  2.12